## Calculated bonds broken and formed (gas phase, 298.15 K, bond dissociation enthalpies in kJ/mol, from a machine-learned potential, ±2 kJ/mol)

CC(=O)C1CC(Br)CCC1[N+](=O)[O-] + bromine (BrBr) → O=[N+]([O-])C1CCC(Br)CC1Br + CC(=O)Br: ΔH -39 kJ/mol
  broken: C-C in CC(=O)C1CC(Br)CCC1[N+](=O)[O-] 349, Br-Br in bromine (BrBr) 192
  formed: C-Br in O=[N+]([O-])C1CCC(Br)CC1Br 290, C-Br in CC(=O)Br 290

N#CCNS(=O)(=O)CBr + methane (C) → CCC#N + NS(=O)(=O)CBr: ΔH -29 kJ/mol
  broken: C-N in N#CCNS(=O)(=O)CBr 333, C-H in methane (C) 438
  formed: C-C in CCC#N 350, N-H in NS(=O)(=O)CBr 450